Calculated positions (Å), relaxed molecules. Atoms in the order of the SMILES, hydrogens last

atom x y z
C1 0.050 -3.605 -0.879
O2 0.067 -2.450 -0.034
C3 0.878 -1.468 -0.477
O4 1.514 -1.536 -1.504
N5 0.912 -0.412 0.389
C6 -0.088 -0.200 1.418
C7 -1.184 0.730 0.923
N8 -0.562 1.959 0.428
N9 -1.478 2.968 0.134
O10 -2.557 2.921 0.700
O11 -1.110 3.846 -0.628
C12 0.463 1.777 -0.602
C13 1.518 0.821 -0.070
H14 -0.305 -3.342 -1.872
H15 -0.629 -4.300 -0.400
H16 1.046 -4.032 -0.957
H17 -0.516 -1.149 1.719
H18 0.407 0.252 2.279
H19 -1.859 0.988 1.731
H20 -1.758 0.246 0.125
H21 0.016 1.372 -1.516
H22 0.902 2.742 -0.825
H23 2.234 0.589 -0.852
H24 2.039 1.281 0.771

SMILES: COC(=O)N1CCN([N+](=O)[O-])CC1

---

atom x y z
C1 0.825 -2.780 0.060
C2 0.975 -1.588 0.178
C3 1.148 -0.138 0.326
C4 1.792 0.174 1.657
C5 1.153 0.772 2.662
C6 -0.292 1.169 2.605
C7 -1.007 0.518 1.429
C8 -0.179 0.630 0.155
C9 -0.968 0.159 -1.053
C10 -0.249 0.309 -2.376
C11 -0.794 -0.498 -3.523
O12 0.709 1.042 -2.507
H13 0.710 -3.831 -0.035
H14 1.823 0.189 -0.467
H15 2.830 -0.114 1.768
H16 1.697 0.987 3.573
H17 -0.781 0.900 3.543
H18 -0.363 2.259 2.531
H19 -1.985 0.980 1.280
H20 -1.180 -0.540 1.642
H21 0.098 1.677 0.002
H22 -1.272 -0.883 -0.932
H23 -1.895 0.738 -1.138
H24 -1.875 -0.371 -3.601
H25 -0.607 -1.555 -3.328
H26 -0.312 -0.206 -4.451

SMILES: C#C[C@@H]1C=CCC[C@@H]1CC(C)=O

---

atom x y z
C1 2.513 3.214 3.498
C2 2.017 3.141 2.253
C3 2.541 3.989 1.134
C4 0.934 2.206 1.981
C5 0.340 2.039 0.790
C6 -0.751 1.060 0.649
O7 -1.183 0.351 1.524
O8 -1.226 1.056 -0.616
C9 -2.282 0.111 -0.871
C10 -1.726 -1.245 -1.200
C11 -1.593 -2.220 -0.212
C12 -1.063 -3.466 -0.518
C13 -0.670 -3.713 -1.824
N14 -0.111 -5.031 -2.158
O15 0.230 -5.225 -3.316
O16 -0.018 -5.851 -1.257
C17 -0.789 -2.767 -2.830
C18 -1.322 -1.529 -2.505
H19 3.314 3.895 3.747
H20 2.120 2.590 4.289
H21 2.938 3.367 0.331
H22 1.749 4.605 0.707
H23 3.335 4.644 1.486
H24 0.579 1.603 2.809
H25 0.624 2.597 -0.090
H26 -2.817 0.525 -1.721
H27 -2.938 0.066 -0.005
H28 -1.890 -1.990 0.801
H29 -0.950 -4.236 0.228
H30 -0.474 -3.008 -3.832
H31 -1.428 -0.773 -3.273

SMILES: C=C(C)/C=C/C(=O)OCc1ccc([N+](=O)[O-])cc1

---

atom x y z
C1 0.527 -0.303 -3.047
C2 1.067 -0.003 -1.650
C3 2.216 1.002 -1.735
C4 -0.030 0.523 -0.771
C5 -0.425 -0.013 0.398
C6 0.184 -1.275 0.926
C7 1.615 -1.263 1.398
C8 0.500 -1.402 2.390
N9 -1.388 0.582 1.238
C10 -1.907 1.860 0.807
C11 -2.462 -0.308 1.650
H12 1.320 -0.667 -3.703
H13 0.110 0.601 -3.496
H14 -0.263 -1.052 -3.010
H15 1.451 -0.930 -1.224
H16 2.637 1.201 -0.750
H17 1.862 1.948 -2.147
H18 3.013 0.631 -2.382
H19 -0.512 1.424 -1.137
H20 -0.131 -2.186 0.431
H21 2.132 -0.316 1.357
H22 2.225 -2.129 1.187
H23 0.272 -0.546 3.006
H24 0.352 -2.365 2.857
H25 -2.557 2.249 1.587
H26 -2.488 1.791 -0.124
H27 -1.088 2.560 0.652
H28 -3.152 -0.524 0.822
H29 -2.054 -1.247 2.013
H30 -3.026 0.159 2.455

SMILES: CC(C)/C=C(\C1CC1)N(C)C